Conformers, computed (isolated molecules, atoms numbered as in the SMILES, hydrogens last, from a machine-learned potential, ±0.4 kJ/mol):

CC#Cc1cc(C2CC2)no1

{"conformer": "1", "shape": "C5-C6-C7-C8 35°", "relative_energy_kj_per_mol": 0.0}
{"conformer": "2", "shape": "C5-C6-C7-C8 -133°", "relative_energy_kj_per_mol": 0.9}

CC(=O)O[C@@](O)(C#N)COC(F)(F)F

{"conformer": "1", "shape": "C1-C2-O4-C5 -178°; C2-O4-C5-O6 -59°; O4-C5-O6-H18 68°; O4-C5-C9-O10 -174°; C5-C9-O10-C11 -178°; hydrogen bond O6-H···O3 2.07 Å", "relative_energy_kj_per_mol": 0.0}
{"conformer": "2", "shape": "C1-C2-O4-C5 -179°; C2-O4-C5-O6 -57°; O4-C5-O6-H18 64°; O4-C5-C9-O10 62°; C5-C9-O10-C11 -173°; hydrogen bond O6-H···O3 2.01 Å", "relative_energy_kj_per_mol": 0.6}
{"conformer": "3", "shape": "C1-C2-O4-C5 -179°; C2-O4-C5-O6 -57°; O4-C5-O6-H18 64°; O4-C5-C9-O10 61°; C5-C9-O10-C11 174°; hydrogen bond O6-H···O3 2.02 Å", "relative_energy_kj_per_mol": 0.7}
{"conformer": "4", "shape": "C1-C2-O4-C5 -174°; C2-O4-C5-O6 -60°; O4-C5-O6-H18 64°; O4-C5-C9-O10 -71°; C5-C9-O10-C11 85°; hydrogen bond O6-H···O3 2.04 Å", "relative_energy_kj_per_mol": 3.5}
{"conformer": "5", "shape": "C1-C2-O4-C5 -177°; C2-O4-C5-O6 -59°; O4-C5-O6-H18 69°; O4-C5-C9-O10 -40°; C5-C9-O10-C11 -84°; hydrogen bond O6-H···O3 2.07 Å", "relative_energy_kj_per_mol": 8.2}

C(=N/c1cnc[nH]1)/c1ccc2c(c1)CCCC2

{"conformer": "1", "shape": "C1-N2-C3-C4 -23°; N2-C1-C8-C9 137°", "relative_energy_kj_per_mol": 0.0}
{"conformer": "2", "shape": "C1-N2-C3-C4 23°; N2-C1-C8-C9 46°", "relative_energy_kj_per_mol": 0.4}
{"conformer": "3", "shape": "C1-N2-C3-C4 26°; N2-C1-C8-C9 40°", "relative_energy_kj_per_mol": 0.5}
{"conformer": "4", "shape": "C1-N2-C3-C4 166°; N2-C1-C8-C9 135°", "relative_energy_kj_per_mol": 2.5}
{"conformer": "5", "shape": "C1-N2-C3-C4 169°; N2-C1-C8-C9 -50°", "relative_energy_kj_per_mol": 2.8}

C(=N\c1cnc[nH]1)/c1ccc2c(c1)CCCC2

{"conformer": "1", "shape": "C1-N2-C3-C4 -16°; N2-C1-C8-C9 -2°", "relative_energy_kj_per_mol": 0.0}
{"conformer": "2", "shape": "C1-N2-C3-C4 15°; N2-C1-C8-C9 -179°", "relative_energy_kj_per_mol": 0.4}
{"conformer": "3", "shape": "C1-N2-C3-C4 17°; N2-C1-C8-C9 -178°", "relative_energy_kj_per_mol": 0.4}

C=C([C@@H]1CCSN1)[C@](C(=O)c1cnn[nH]1)(N(C)C#N)C(C)(C)Cl

{"conformer": "1", "shape": "C1-C2-C3-C4 47°; C1-C2-C8-C9 -13°; C2-C8-C9-O10 95°; C8-C9-C11-C12 10°; C2-C8-N16-C17 175°", "relative_energy_kj_per_mol": 0.0}
{"conformer": "2", "shape": "C1-C2-C3-C4 14°; C1-C2-C8-C9 163°; C2-C8-C9-O10 53°; C8-C9-C11-C12 -18°; C2-C8-N16-C17 49°", "relative_energy_kj_per_mol": 3.8}
{"conformer": "3", "shape": "C1-C2-C3-C4 -1°; C1-C2-C8-C9 165°; C2-C8-C9-O10 83°; C8-C9-C11-C12 -145°; C2-C8-N16-C17 -173°", "relative_energy_kj_per_mol": 7.6}
{"conformer": "4", "shape": "C1-C2-C3-C4 -3°; C1-C2-C8-C9 166°; C2-C8-C9-O10 83°; C8-C9-C11-C12 16°; C2-C8-N16-C17 -172°", "relative_energy_kj_per_mol": 13.3}
{"conformer": "5", "shape": "C1-C2-C3-C4 -4°; C1-C2-C8-C9 113°; C2-C8-C9-O10 144°; C8-C9-C11-C12 178°; C2-C8-N16-C17 144°", "relative_energy_kj_per_mol": 20.6}

OCc1cnccn1

{"conformer": "1", "shape": "H9-O1-C2-C3 -1°; O1-C2-C3-C4 180°; hydrogen bond O1-H···N8 2.00 Å", "relative_energy_kj_per_mol": 0.0}
{"conformer": "2", "shape": "H9-O1-C2-C3 180°; O1-C2-C3-C4 1°", "relative_energy_kj_per_mol": 6.7}

14
OCc1cnccn1 conformer 1, 0.0 kJ/mol
O 1.091 -0.255 -2.468
C 0.544 0.773 -1.688
C 0.083 0.277 -0.340
C -0.495 1.130 0.605
N -0.903 0.703 1.793
C -0.730 -0.602 2.039
C -0.159 -1.453 1.109
N 0.251 -1.015 -0.086
H 1.044 -1.055 -1.927
H 1.287 1.563 -1.538
H -0.306 1.222 -2.209
H -0.626 2.183 0.387
H -1.055 -0.967 3.003
H -0.024 -2.505 1.320

14
OCc1cnccn1 conformer 2, 6.7 kJ/mol
O 0.696 1.559 1.950
C -0.226 0.510 1.721
C -0.093 0.037 0.304
C 0.838 0.570 -0.585
N 0.944 0.133 -1.842
C 0.107 -0.841 -2.197
C -0.822 -1.372 -1.311
N -0.929 -0.939 -0.057
H 0.594 1.855 2.854
H -0.042 -0.338 2.386
H -1.256 0.840 1.877
H 1.503 1.359 -0.272
H 0.180 -1.209 -3.212
H -1.494 -2.163 -1.616